Molecules relaxed and distorted: calculated positions (Å); atoms in the order of the SMILES, hydrogens last

OB(O)CC(=S)Br:

Relaxed:
O1: at (-1.390, -1.141, 0.131)
B2: at (-0.970, 0.146, 0.082)
O3: at (-1.861, 1.143, -0.141)
C4: at (0.549, 0.576, 0.335)
C5: at (1.519, -0.370, -0.277)
S6: at (1.848, -1.862, 0.238)
Br7: at (2.343, 0.323, -1.858)
H8: at (-0.673, -1.759, 0.308)
H9: at (-2.757, 0.809, -0.230)
H10: at (0.685, 0.540, 1.419)
H11: at (0.706, 1.595, -0.007)

1019 meV higher:
O1: at (-1.347, -1.081, 0.160)
B2: at (-0.906, 0.125, 0.067)
O3: at (-1.802, 1.157, -0.061)
C4: at (0.521, 0.579, 0.370)
C5: at (1.607, -0.404, -0.374)
S6: at (1.894, -1.838, 0.352)
Br7: at (2.361, 0.298, -1.826)
H8: at (-0.762, -1.783, 0.159)
H9: at (-2.738, 0.737, -0.180)
H10: at (0.714, 0.670, 1.524)
H11: at (0.663, 1.577, -0.050)

OCC/C=C/Cc1ccncc1:

494 meV higher:
O1: at (-3.086, -1.152, 1.308)
C2: at (-3.305, -0.511, 0.076)
C3: at (-2.275, -1.030, -0.974)
C4: at (-0.916, -0.670, -0.601)
C5: at (-0.031, -1.572, -0.241)
C6: at (1.428, -1.280, 0.157)
C7: at (1.729, 0.181, 0.179)
C8: at (2.173, 0.856, -0.952)
C9: at (2.371, 2.213, -0.817)
N10: at (2.262, 2.959, 0.258)
C11: at (1.931, 2.281, 1.329)
C12: at (1.591, 0.912, 1.331)
H13: at (-2.171, -1.096, 1.515)
H14: at (-3.256, 0.547, 0.143)
H15: at (-4.337, -0.814, -0.221)
H16: at (-2.421, -2.096, -1.129)
H17: at (-2.571, -0.576, -1.959)
H18: at (-0.653, 0.355, -0.605)
H19: at (-0.303, -2.599, -0.279)
H20: at (2.106, -1.787, -0.555)
H21: at (1.626, -1.712, 1.099)
H22: at (2.327, 0.360, -1.860)
H23: at (2.752, 2.811, -1.742)
H24: at (1.788, 2.875, 2.231)
H25: at (1.274, 0.474, 2.285)

Relaxed:
O1: at (-3.098, -1.153, 1.309)
C2: at (-3.307, -0.532, 0.053)
C3: at (-2.321, -1.028, -0.999)
C4: at (-0.914, -0.676, -0.623)
C5: at (0.002, -1.573, -0.255)
C6: at (1.422, -1.274, 0.154)
C7: at (1.748, 0.189, 0.198)
C8: at (2.171, 0.873, -0.938)
C9: at (2.418, 2.238, -0.858)
N10: at (2.274, 2.956, 0.259)
C11: at (1.870, 2.294, 1.346)
C12: at (1.598, 0.931, 1.365)
H13: at (-2.162, -1.077, 1.512)
H14: at (-3.236, 0.557, 0.143)
H15: at (-4.325, -0.779, -0.240)
H16: at (-2.425, -2.109, -1.101)
H17: at (-2.578, -0.571, -1.957)
H18: at (-0.660, 0.379, -0.623)
H19: at (-0.269, -2.624, -0.260)
H20: at (2.097, -1.781, -0.541)
H21: at (1.607, -1.718, 1.135)
H22: at (2.304, 0.351, -1.876)
H23: at (2.747, 2.784, -1.733)
H24: at (1.759, 2.883, 2.248)
H25: at (1.272, 0.457, 2.281)

C=C(C)COS(=O)(=O)OC:

Relaxed:
C1: at (-1.506, 0.321, 2.121)
C2: at (-1.495, -0.229, 0.906)
C3: at (-2.687, -0.264, 0.001)
C4: at (-0.255, -0.889, 0.401)
O5: at (0.106, -0.227, -0.848)
S6: at (1.457, -0.681, -1.503)
O7: at (1.619, -2.078, -1.360)
O8: at (1.501, -0.031, -2.757)
O9: at (2.518, -0.045, -0.535)
C10: at (2.618, 1.394, -0.568)
H11: at (-0.620, 0.330, 2.742)
H12: at (-2.403, 0.767, 2.527)
H13: at (-2.956, -1.294, -0.238)
H14: at (-2.467, 0.238, -0.941)
H15: at (-3.543, 0.220, 0.465)
H16: at (-0.416, -1.942, 0.175)
H17: at (0.570, -0.789, 1.104)
H18: at (2.867, 1.722, -1.572)
H19: at (1.678, 1.838, -0.246)
H20: at (3.413, 1.638, 0.128)

167 meV higher:
C1: at (-1.506, 0.321, 2.121)
C2: at (-1.495, -0.229, 0.906)
C3: at (-2.687, -0.264, 0.001)
C4: at (-0.255, -0.889, 0.401)
O5: at (0.106, -0.227, -0.848)
S6: at (1.457, -0.681, -1.503)
O7: at (1.619, -2.078, -1.360)
O8: at (1.501, -0.031, -2.757)
O9: at (2.518, -0.045, -0.535)
C10: at (2.618, 1.394, -0.568)
H11: at (-0.620, 0.330, 2.742)
H12: at (-2.493, 0.811, 2.568)
H13: at (-2.956, -1.294, -0.238)
H14: at (-2.467, 0.238, -0.941)
H15: at (-3.543, 0.220, 0.465)
H16: at (-0.416, -1.942, 0.175)
H17: at (0.570, -0.789, 1.104)
H18: at (2.867, 1.722, -1.572)
H19: at (1.678, 1.838, -0.246)
H20: at (3.413, 1.638, 0.128)